**Tautomeric equilibria, calculated (gas phase, 298.15 K, ±0.5 kcal/mol)**

tautomer A: tautomer B; ΔH (A to B) (kcal/mol); ΔG (A to B) (kcal/mol)
- CCN1CCC(C(C)=O)C=C1O: CCN1CCC(C(C)=O)CC1=O; -23.4; -22.4
- C=C(O)C1CCN(CC)C(=O)C1: CCN1CCC(C(C)=O)CC1=O; -11.1; -11.0
- CCN1CCC(=C(C)O)CC1=O: CCN1CCC(C(C)=O)CC1=O; -10.7; -9.9
- CCN1CCC(=C(C)O)C=C1O: CCN1CCC(C(C)=O)CC1=O; -29.8; -29.4
- C=C(O)NN1CCC(OC)CC1: COC1CCN(NC(C)=O)CC1; -21.5; -22.5
- COC1CCN(N=C(C)O)CC1: COC1CCN(NC(C)=O)CC1; -4.4; -5.1
- CC(O)=CC(=O)N(C)CC=O: CC(=O)CC(=O)N(C)CC=O; 1.3; 0.7
- C=C(O)C=C(O)N(C)C=CO: CC(=O)CC(=O)N(C)CC=O; -36.9; -37.4
- C=C(O)C=C(O)N(C)CC=O: CC(=O)CC(=O)N(C)CC=O; -28.5; -29.2
- CC(=O)C=C(O)N(C)C=CO: CC(=O)CC(=O)N(C)CC=O; -8.4; -9.0
- FCc1c[nH]nn1: FCc1cnn[nH]1; 1.5; 1.5
- FCc1cn[nH]n1: FCc1cnn[nH]1; 4.3; 4.3